Calculated positions (Å), relaxed molecules. Atoms in the order of the SMILES, hydrogens last

atom x y z
O1 -0.13 1.70 0.16
C2 -0.32 0.41 0.69
O3 0.70 0.05 1.56
S4 -1.86 0.44 1.68
C5 -0.44 -0.52 -0.51
C6 0.71 -0.39 -1.48
F7 1.89 -0.70 -0.85
F8 0.56 -1.29 -2.48
H9 -0.03 2.30 0.90
H10 1.48 -0.15 1.03
H11 -1.52 -0.61 2.44
H12 -1.36 -0.29 -1.05
H13 -0.49 -1.55 -0.16
H14 0.82 0.60 -1.91

Bonds of each atom but hydrogen, with their lengths:
O1: C2 1.41, H9 0.96
C2: O1 1.41, O3 1.39, S4 1.83, C5 1.52
O3: C2 1.39, H10 0.96
S4: C2 1.83, H11 1.34
C5: C2 1.52, C6 1.51, H12 1.09, H13 1.09
C6: C5 1.51, F7 1.37, F8 1.35, H14 1.08
F7: C6 1.37
F8: C6 1.35

SMILES: OC(O)(S)CC(F)F

atom x y z
C1 3.07 -1.14 1.64
C2 1.93 -1.54 1.57
C3 0.54 -1.98 1.46
C4 -0.39 -0.84 1.07
C5 -0.34 0.40 1.98
O6 -0.45 0.61 3.16
N7 -0.04 1.21 0.91
C8 0.05 0.13 -0.04
O9 -0.91 0.19 -1.09
C10 -0.70 1.20 -1.97
C11 -1.72 1.20 -3.06
O12 0.20 1.99 -1.84
H13 4.07 -0.80 1.72
H14 0.21 -2.38 2.41
H15 0.47 -2.78 0.72
H16 -1.41 -1.20 0.91
H17 0.30 2.15 0.85
H18 1.04 -0.02 -0.46
H19 -1.52 2.02 -3.74
H20 -1.69 0.26 -3.59
H21 -2.71 1.31 -2.62

Bonds of each atom but hydrogen, with their lengths:
C1: C2 1.21, H13 1.06
C2: C1 1.21, C3 1.46
C3: C2 1.46, C4 1.52, H14 1.08, H15 1.09
C4: C3 1.52, C5 1.54, C8 1.54, H16 1.09
C5: C4 1.54, O6 1.20, N7 1.38
O6: C5 1.20
N7: C5 1.38, C8 1.44, H17 1.00
C8: C4 1.54, N7 1.44, O9 1.42, H18 1.09
O9: C8 1.42, C10 1.36
C10: O9 1.36, C11 1.49, O12 1.20
C11: C10 1.49, H19 1.08, H20 1.08, H21 1.09
O12: C10 1.20

Double bonds: C5=O6, C10=O12
Triple bond: C1#C2

SMILES: C#CC[C@H]1C(=O)N[C@@H]1OC(C)=O

atom x y z
C1 3.44 0.35 -0.98
C2 2.05 -0.05 -0.57
O3 1.54 -1.08 -0.96
C4 1.36 0.90 0.34
C5 0.07 0.85 0.72
C6 -0.93 -0.13 0.30
N7 -2.11 -0.04 0.80
C8 -3.07 -1.04 0.37
O9 -4.29 -0.42 0.05
H10 3.43 1.34 -1.44
H11 3.85 -0.38 -1.67
H12 4.08 0.42 -0.09
H13 1.97 1.71 0.72
H14 -0.31 1.61 1.39
H15 -0.65 -0.90 -0.42
H16 -2.75 -1.58 -0.52
H17 -3.19 -1.74 1.20
H18 -4.48 0.20 0.76

Bonds of each atom but hydrogen, with their lengths:
C1: C2 1.50, H10 1.09, H11 1.08, H12 1.10
C2: C1 1.50, O3 1.21, C4 1.49
O3: C2 1.21
C4: C2 1.49, C5 1.35, H13 1.08
C5: C4 1.35, C6 1.46, H14 1.08
C6: C5 1.46, N7 1.28, H15 1.09
N7: C6 1.28, C8 1.45
C8: N7 1.45, O9 1.41, H16 1.09, H17 1.09
O9: C8 1.41, H18 0.96

Double bonds: C2=O3, C4=C5, C6=N7

SMILES: CC(=O)/C=C\C=N\CO

atom x y z
C1 2.03 -0.26 -1.57
S2 2.04 0.56 0.03
O3 1.86 -0.52 1.05
C4 0.44 1.26 -0.10
C5 -0.39 2.20 0.23
C6 -1.01 0.86 -0.08
C7 -1.54 -0.03 1.04
C8 -1.52 -1.48 0.60
O9 -2.52 -2.06 0.26
O10 -0.32 -2.07 0.54
H11 2.01 0.50 -2.35
H12 1.15 -0.91 -1.62
H13 2.94 -0.84 -1.62
H14 -0.56 3.20 0.58
H15 -1.52 0.74 -1.03
H16 -2.57 0.22 1.27
H17 -0.92 0.11 1.93
H18 0.40 -1.49 0.84

Bonds of each atom but hydrogen, with their lengths:
C1: S2 1.80, H11 1.09, H12 1.10, H13 1.08
S2: C1 1.80, O3 1.50, C4 1.75
O3: S2 1.50
C4: S2 1.75, C5 1.30, C6 1.50
C5: C4 1.30, C6 1.51, H14 1.07
C6: C4 1.50, C5 1.51, C7 1.53, H15 1.08
C7: C6 1.53, C8 1.52, H16 1.08, H17 1.09
C8: C7 1.52, O9 1.20, O10 1.34
O9: C8 1.20
O10: C8 1.34, H18 0.97

Double bonds: S2=O3, C4=C5, C8=O9

SMILES: C[S@](=O)C1=C[C@@H]1CC(=O)O

atom x y z
C1 1.66 -0.11 -2.68
S2 2.23 0.91 -1.32
C3 0.70 1.81 -0.96
C4 -0.46 0.95 -0.47
C5 -0.12 0.22 0.82
S6 -1.44 -0.90 1.23
C7 -0.88 -1.66 2.72
O8 -1.49 -1.91 0.21
O9 -2.61 -0.13 1.53
H10 1.23 0.51 -3.47
H11 0.93 -0.85 -2.36
H12 2.53 -0.63 -3.07
H13 0.41 2.37 -1.85
H14 0.98 2.54 -0.19
H15 -0.73 0.22 -1.24
H16 -1.33 1.58 -0.32
H17 0.78 -0.38 0.71
H18 -0.01 0.91 1.66
H19 0.04 -2.20 2.53
H20 -1.67 -2.34 3.02
H21 -0.74 -0.89 3.48

Bonds of each atom but hydrogen, with their lengths:
C1: S2 1.79, H10 1.09, H11 1.09, H12 1.09
S2: C1 1.79, C3 1.81
C3: S2 1.81, C4 1.52, H13 1.09, H14 1.10
C4: C3 1.52, C5 1.52, H15 1.09, H16 1.08
C5: C4 1.52, S6 1.78, H17 1.09, H18 1.09
S6: C5 1.78, C7 1.76, O8 1.44, O9 1.43
C7: S6 1.76, H19 1.08, H20 1.08, H21 1.09
O8: S6 1.44
O9: S6 1.43

Double bonds: S6=O8, S6=O9

SMILES: CSCCCS(C)(=O)=O

atom x y z
C1 0.68 -0.96 -1.54
C2 1.18 0.32 -0.89
C3 2.61 0.16 -0.39
C4 0.23 0.80 0.24
C5 0.09 -0.20 1.34
C6 -1.07 -0.73 1.71
C7 -2.37 -0.40 1.06
F8 -3.27 0.02 2.06
C9 -2.26 0.69 0.05
C10 -1.09 1.22 -0.32
H11 0.69 -1.79 -0.82
H12 1.33 -1.24 -2.37
H13 -0.33 -0.86 -1.92
H14 1.17 1.11 -1.65
H15 2.96 1.07 0.10
H16 3.28 -0.06 -1.22
H17 2.69 -0.66 0.32
H18 0.71 1.70 0.66
H19 0.99 -0.49 1.86
H20 -1.12 -1.45 2.53
H21 -2.83 -1.29 0.63
H22 -3.19 1.03 -0.39
H23 -1.08 2.00 -1.07

Bonds of each atom but hydrogen, with their lengths:
C1: C2 1.52, H11 1.10, H12 1.09, H13 1.08
C2: C1 1.52, C3 1.52, C4 1.55, H14 1.10
C3: C2 1.52, H15 1.09, H16 1.09, H17 1.09
C4: C2 1.55, C5 1.49, C10 1.49, H18 1.10
C5: C4 1.49, C6 1.33, H19 1.08
C6: C5 1.33, C7 1.49, H20 1.09
C7: C6 1.49, F8 1.41, C9 1.49, H21 1.09
F8: C7 1.41
C9: C7 1.49, C10 1.34, H22 1.08
C10: C4 1.49, C9 1.34, H23 1.08

Double bonds: C5=C6, C9=C10

SMILES: CC(C)[C@@H]1C=C[C@@H](F)C=C1